**Proton affinities of ON1CCN(O)CC1, calculated (gas phase, 298.15 K, ±0.02 eV)**

ion formed        atom  proton affinity (eV)
ON1CC[NH+](O)CC1  N     9.353